Reaction enthalpies from bond strengths (calculated, isolated molecules, 298.15 K, bond dissociation enthalpies in kJ/mol, from a machine-learned potential, ±1.9 kJ/mol)

O=CC1C=CC=C1 + methane (C) -> acetaldehyde (CC=O) + cyclopentadiene (C1=CCC=C1)
Broken: C-C in O=CC1C=CC=C1 272.6, C-H in methane (C) 438.0
Formed: C-C in acetaldehyde (CC=O) 353.0, C-H in cyclopentadiene (C1=CCC=C1) 346.1
ΔH = 710.6 - 699.1 = 11.5 kJ/mol